Conformers, calculated (isolated molecules, atoms numbered as in the SMILES, hydrogens last, ±0.4 kJ/mol)

**O=C(O)[C@H]([SiH3])c1ccccc1**

conformer	shape	ΔE (kJ/mol)
1	O1-C2-O3-H12 -1°; O1-C2-C4-Si5 85°; C2-C4-C6-C7 51°	0.0
2	O1-C2-O3-H12 177°; O1-C2-C4-Si5 -31°; C2-C4-C6-C7 -126°	15.4

**O=CC[C@H](S)CC(F)(F)F**

conformer	shape	ΔE (kJ/mol)
1	O1-C2-C3-C4 -3°; C2-C3-C4-S5 69°; C3-C4-S5-H15 -66°; C3-C4-C6-C7 -57°; C4-C6-C7-F8 -169°	0.0
2	O1-C2-C3-C4 -6°; C2-C3-C4-S5 -68°; C3-C4-S5-H15 67°; C3-C4-C6-C7 -69°; C4-C6-C7-F8 -170°	3.1
3	O1-C2-C3-C4 9°; C2-C3-C4-S5 -168°; C3-C4-S5-H15 -63°; C3-C4-C6-C7 48°; C4-C6-C7-F8 -69°	5.4
4	O1-C2-C3-C4 3°; C2-C3-C4-S5 68°; C3-C4-S5-H15 -66°; C3-C4-C6-C7 -152°; C4-C6-C7-F8 174°	8.7
5	O1-C2-C3-C4 141°; C2-C3-C4-S5 -54°; C3-C4-S5-H15 -53°; C3-C4-C6-C7 -65°; C4-C6-C7-F8 71°	9.3

**C#C[C@@]12CCC[C@]1(C(=O)Oc1ccon1)CCC2**

conformer	shape	ΔE (kJ/mol)
1	C6-C7-C8-O9 20°; C7-C8-O10-C11 -170°; C8-O10-C11-C12 31°	0.0
2	C6-C7-C8-O9 -128°; C7-C8-O10-C11 172°; C8-O10-C11-C12 -34°	3.6
3	C6-C7-C8-O9 -162°; C7-C8-O10-C11 172°; C8-O10-C11-C12 -39°	6.0
4	C6-C7-C8-O9 -145°; C7-C8-O10-C11 170°; C8-O10-C11-C12 -27°	7.9
5	C6-C7-C8-O9 -128°; C7-C8-O10-C11 176°; C8-O10-C11-C12 -30°	9.8